# Tautomeric equilibria (computed, gas phase, 298.15 K, ±0.5 kcal/mol)

tautomer A	tautomer B	ΔH (A to B) (kcal/mol)	ΔG (A to B) (kcal/mol)
CSCNC(=O)CN(C)C	CSCNC(O)=CN(C)C	24.6	24.3
CSCNC(=O)CN(C)C	CSCN=C(O)CN(C)C	14.0	14.2